**Proton affinities, calculated (gas phase, 298.15 K, ±0.5 kcal/mol)**

O=C1OC(C2CC2)CC1C(F)(F)F:

{"ion_formed": "[OH+]=C1OC(C2CC2)CC1C(F)(F)F", "atom": "O", "proton_affinity_kcal_per_mol": 198.0}
{"ion_formed": "O=C1[OH+]C(C2CC2)CC1C(F)(F)F", "atom": "O", "proton_affinity_kcal_per_mol": 179.9}

Cc1cc(C(=O)O)on1:

{"ion_formed": "Cc1cc(C(=O)O)o[nH+]1", "atom": "N", "proton_affinity_kcal_per_mol": 203.3}
{"ion_formed": "Cc1cc(C(=O)[OH2+])on1", "atom": "O", "proton_affinity_kcal_per_mol": 169.7}

N#CC1=CC(F)C1:

{"ion_formed": "[NH+]#CC1=CC(F)C1", "atom": "N", "proton_affinity_kcal_per_mol": 185.1}